## Calculated vibrations of CP(C)c1cncc2ccnnc12, C9H10N3P (gas phase, harmonic)

Frequencies (harmonic, cm-1): 61, 86, 146, 170, 177, 200, 245, 252, 272, 284, 373, 406, 427, 469, 528, 564, 567, 679, 682, 699, 726, 822, 828, 835, 840, 877, 890, 912, 927, 964, 970, 994, 1021, 1039, 1090, 1156, 1192, 1277, 1297, 1310, 1316, 1329, 1383, 1418, 1445, 1466, 1475, 1478, 1490, 1499, 1575, 1618, 1636, 3029, 3033, 3117, 3118, 3128, 3152, 3153, 3188, 3207, 3214
Zero-point energy: 465 kJ/mol
Entropy at 298.15 K (vibrations below 60 cm^-1 counted as 60): 443.7 J/(mol K)
Rotational constants (GHz): 1.212, 0.607, 0.426